**Computed bond dissociation enthalpies (gas phase, 298.15 K, some bonds left out, ±0.5 kcal/mol)**

NCCC=CON=O

bond	radicals formed	bond dissociation enthalpy (kcal/mol)
N-O	NCCC=C[O] + [N]=O	16.1
C-C	[CH2]N + [CH2]C=CON=O	67.2
C-O	[CH]=CCCN + [O]N=O	72.5
C-H	NC[CH]C=CON=O + hydrogen atom ([H])	86.2
C-N	amino radical ([NH2]) + [CH2]CC=CON=O	86.6
C-H	N[CH]CC=CON=O + hydrogen atom ([H])	92.8
N-H	[NH]CCC=CON=O + hydrogen atom ([H])	100.0
C-C	[CH2]CN + [CH]=CON=O	104.6
C-H	NCC[C]=CON=O + hydrogen atom ([H])	111.1

NCCC=Cc1ccccc1

bond	radicals formed	bond dissociation enthalpy (kcal/mol)
C-C	[CH2]N + [CH2]C=Cc1ccccc1	63.9
C-H	NC[CH]C=Cc1ccccc1 + hydrogen atom ([H])	81.2
C-N	amino radical ([NH2]) + [CH2]CC=Cc1ccccc1	86.5
C-H	N[CH]CC=Cc1ccccc1 + hydrogen atom ([H])	91.7
N-H	[NH]CCC=Cc1ccccc1 + hydrogen atom ([H])	100.2
C-C	[CH2]CN + [CH]=Cc1ccccc1	101.9
C-H	NCCC=[C]c1ccccc1 + hydrogen atom ([H])	104.1
C-H	NCC[C]=Cc1ccccc1 + hydrogen atom ([H])	107.8
C-H	NCCC=Cc1c[c]ccc1 + hydrogen atom ([H])	112.5
C-H	NCCC=Cc1[c]cccc1 + hydrogen atom ([H])	112.9
C-H	NCCC=Cc1cc[c]cc1 + hydrogen atom ([H])	113.0
C-C	[CH]=CCCN + phenyl radical ([c]1ccccc1)	116.7

Nc1ccc(C=CCBr)cc1

bond	radicals formed	bond dissociation enthalpy (kcal/mol)
C-Br	[CH2]C=Cc1ccc(N)cc1 + bromine atom ([Br])	52.0
C-H	Nc1ccc(C=C[CH]Br)cc1 + hydrogen atom ([H])	81.2
N-H	[NH]c1ccc(C=CCBr)cc1 + hydrogen atom ([H])	89.2
C-C	[CH]=Cc1ccc(N)cc1 + [CH2]Br	101.5
C-H	Nc1ccc([C]=CCBr)cc1 + hydrogen atom ([H])	104.1
C-N	amino radical ([NH2]) + BrCC=Cc1cc[c]cc1	104.9
C-H	Nc1ccc(C=[C]CBr)cc1 + hydrogen atom ([H])	107.5
C-H	Nc1c[c]c(C=CCBr)cc1 + hydrogen atom ([H])	112.1
C-H	Nc1[c]cc(C=CCBr)cc1 + hydrogen atom ([H])	113.2
C-C	Nc1cc[c]cc1 + [CH]=CCBr	118.9